Conformers, computed (gas phase, atoms numbered as in the SMILES, hydrogens last, from a machine-learned potential, ±0.4 kJ/mol)

C=C[C@H](C[C@@H](C=C)B(O)O)NC(C)=O

conformer,shape,ΔE (kJ/mol)
1,C1-C2-C3-C4 131°; C2-C3-C4-C5 -178°; C3-C4-C5-C6 -57°; C4-C5-C6-C7 -130°; C4-C5-B8-O9 40°,0.00
2,C1-C2-C3-C4 -115°; C2-C3-C4-C5 64°; C3-C4-C5-C6 165°; C4-C5-C6-C7 -124°; C4-C5-B8-O9 147°,19.33
3,C1-C2-C3-C4 137°; C2-C3-C4-C5 -67°; C3-C4-C5-C6 169°; C4-C5-C6-C7 -125°; C4-C5-B8-O9 -62°,26.56
4,C1-C2-C3-C4 -123°; C2-C3-C4-C5 60°; C3-C4-C5-C6 166°; C4-C5-C6-C7 -123°; C4-C5-B8-O9 -45°,34.58
5,C1-C2-C3-C4 20°; C2-C3-C4-C5 82°; C3-C4-C5-C6 177°; C4-C5-C6-C7 -116°; C4-C5-B8-O9 102°,37.05

C=C[C@@H](C[C@@H](C=C)B(O)O)NC(C)=O

conformer,shape,ΔE (kJ/mol)
1,C1-C2-C3-C4 -134°; C2-C3-C4-C5 -171°; C3-C4-C5-C6 63°; C4-C5-C6-C7 65°; C4-C5-B8-O9 -128°,0.00
2,C1-C2-C3-C4 113°; C2-C3-C4-C5 58°; C3-C4-C5-C6 163°; C4-C5-C6-C7 -126°; C4-C5-B8-O9 -42°,17.00
3,C1-C2-C3-C4 122°; C2-C3-C4-C5 -60°; C3-C4-C5-C6 -58°; C4-C5-C6-C7 -105°; C4-C5-B8-O9 47°,18.64
4,C1-C2-C3-C4 124°; C2-C3-C4-C5 -55°; C3-C4-C5-C6 -55°; C4-C5-C6-C7 -129°; C4-C5-B8-O9 40°,19.00

C=C[C@H](C[C@@H](C=C)B(O)O)OC(F)(F)F

conformer,shape,ΔE (kJ/mol)
1,C1-C2-C3-C4 126°; C2-C3-C4-C5 -63°; C3-C4-C5-C6 175°; C4-C5-C6-C7 -123°; C4-C5-B8-O9 128°,0.00
2,C1-C2-C3-C4 -116°; C2-C3-C4-C5 63°; C3-C4-C5-C6 166°; C4-C5-C6-C7 -124°; C4-C5-B8-O9 -41°,3.28
3,C1-C2-C3-C4 -116°; C2-C3-C4-C5 65°; C3-C4-C5-C6 66°; C4-C5-C6-C7 17°; C4-C5-B8-O9 -16°,3.54